**Electron affinities of radicals (calculated, isolated molecules, 298.15 K, ±0.5 kcal/mol)**

radical	anion	electron affinity (kcal/mol)
[CH2]C(=O)CC(=O)CC(C)=O	[CH2-]C(=O)CC(=O)CC(C)=O	59.2
CC(=O)[CH]C(=O)CC(C)=O	CC(=O)[CH-]C(=O)CC(C)=O	68.7